## Calculated conformers (gas phase, atoms numbered as in the SMILES, hydrogens last, from a machine-learned potential, ±0.1 kcal/mol)

### COC[C@@H](CO)COC(F)(F)F

conformer,shape,ΔE (kcal/mol)
1,C1-O2-C3-C4 -178°; O2-C3-C4-C5 -59°; C3-C4-C5-O6 73°; C4-C5-O6-H21 -51°; C3-C4-C7-O8 64°; hydrogen bond O6-H···O2 2.00 Å,0.00
2,C1-O2-C3-C4 -180°; O2-C3-C4-C5 -61°; C3-C4-C5-O6 71°; C4-C5-O6-H21 -49°; C3-C4-C7-O8 168°; hydrogen bond O6-H···O2 2.00 Å,0.85
3,C1-O2-C3-C4 -178°; O2-C3-C4-C5 -58°; C3-C4-C5-O6 71°; C4-C5-O6-H21 -50°; C3-C4-C7-O8 54°; hydrogen bond O6-H···O2 1.98 Å,1.22
4,C1-O2-C3-C4 180°; O2-C3-C4-C5 -62°; C3-C4-C5-O6 70°; C4-C5-O6-H21 -49°; C3-C4-C7-O8 172°; hydrogen bond O6-H···O2 2.00 Å,1.56
5,C1-O2-C3-C4 -177°; O2-C3-C4-C5 -60°; C3-C4-C5-O6 -172°; C4-C5-O6-H21 -176°; C3-C4-C7-O8 62°,1.85

### COC[C@@H](CO)CSC

conformer,shape,ΔE (kcal/mol)
1,C1-O2-C3-C4 -178°; O2-C3-C4-C5 -60°; C3-C4-C5-O6 73°; C4-C5-O6-H18 -50°; C3-C4-C7-S8 68°; hydrogen bond O6-H···O2 1.99 Å,0.00
2,C1-O2-C3-C4 -179°; O2-C3-C4-C5 177°; C3-C4-C5-O6 -158°; C4-C5-O6-H18 -62°; C3-C4-C7-S8 -180°,0.65
3,C1-O2-C3-C4 -174°; O2-C3-C4-C5 -47°; C3-C4-C5-O6 -46°; C4-C5-O6-H18 74°; C3-C4-C7-S8 68°,0.96
4,C1-O2-C3-C4 -176°; O2-C3-C4-C5 59°; C3-C4-C5-O6 -75°; C4-C5-O6-H18 49°; C3-C4-C7-S8 -65°; hydrogen bond O6-H···O2 1.99 Å,1.14
5,C1-O2-C3-C4 -175°; O2-C3-C4-C5 -58°; C3-C4-C5-O6 -168°; C4-C5-O6-H18 -173°; C3-C4-C7-S8 70°,1.34